Calculated bond lengths and angles (gas phase, atoms numbered as in the SMILES, hydrogens last)

CS[C@H]1C[C@H](c2ccccc2)OC1=O

bond	length (Å)
C1-S2	1.801
S2-C3	1.814
C3-C4	1.520
C4-C5	1.533
C5-C6	1.499
C6:C7	1.393
C7:C8	1.391
C8:C9	1.391
C9:C10	1.390
C10:C11	1.390
C5-O12	1.440
O12-C13	1.355
C13=O14	1.197
C13-C3	1.517
C11:C6	1.393

angle	value (degrees)
C1-S2-C3	100.4
S2-C3-C4	109.3
S2-C3-C13	109.1
C4-C3-C13	102.2
C3-C4-C5	102.2
C4-C5-C6	114.0
C4-C5-O12	104.4
C6-C5-O12	110.6
C5-C6-C7	121.4
C5-C6-C11	119.0
C7-C6-C11	119.5
C6-C7-C8	120.0
C7-C8-C9	120.3
C8-C9-C10	119.8

O=C/C(COc1ccccc1)=N\O

bond	length (Å)
O1=C2	1.221
C2-C3	1.471
C3-C4	1.502
C4-O5	1.417
O5-C6	1.372
C6:C7	1.391
C7:C8	1.395
C8:C9	1.386
C9:C10	1.394
C10:C11	1.385
C3=N12	1.294
N12-O13	1.352
C11:C6	1.394

angle	value (degrees)
O1-C2-C3	123.3
C2-C3-C4	117.9
C2-C3-N12	125.3
C4-C3-N12	116.9
C3-C4-O5	111.5
C4-O5-C6	118.0
O5-C6-C7	124.6
O5-C6-C11	114.9
C7-C6-C11	120.5
C6-C7-C8	118.9
C7-C8-C9	121.1
C8-C9-C10	119.3
C9-C10-C11	120.4
C10-C11-C6	119.8

CC(=O)N[C@H]1CC[C@H](O)C[C@H]([C@H](C)CC(=O)O)C1

bond	length (Å)
C1-C2	1.505
C2=O3	1.229
C2-N4	1.349
N4-C5	1.459
C5-C6	1.527
C6-C7	1.525
C7-C8	1.525
C8-O9	1.425
C8-C10	1.518
C10-C11	1.532
C11-C12	1.551
C12-C13	1.527
C12-C14	1.545
C14-C15	1.501
C15=O16	1.209
C15-O17	1.341
C11-C18	1.536
C18-C5	1.531

angle	value (degrees)
C1-C2-O3	122.0
C1-C2-N4	115.5
O3-C2-N4	122.5
C2-N4-C5	124.9
N4-C5-C6	106.5
N4-C5-C18	113.4
C6-C5-C18	115.1
C5-C6-C7	115.1
C6-C7-C8	112.5
C7-C8-O9	110.7
C7-C8-C10	116.0
O9-C8-C10	104.7
C8-C10-C11	117.4
C10-C11-C12	108.4

CC(=O)N[C@H]1CC[C@H](O)C[C@@H]([C@H](C)CC(=O)O)C1

bond	length (Å)
C1-C2	1.509
C2=O3	1.220
C2-N4	1.358
N4-C5	1.454
C5-C6	1.531
C6-C7	1.527
C7-C8	1.524
C8-O9	1.427
C8-C10	1.527
C10-C11	1.534
C11-C12	1.540
C12-C13	1.526
C12-C14	1.525
C14-C15	1.504
C15=O16	1.203
C15-O17	1.350
C11-C18	1.531
C18-C5	1.524

angle	value (degrees)
C1-C2-O3	122.0
C1-C2-N4	115.9
O3-C2-N4	122.1
C2-N4-C5	121.8
N4-C5-C6	110.6
N4-C5-C18	107.7
C6-C5-C18	115.8
C5-C6-C7	112.7
C6-C7-C8	115.4
C7-C8-O9	110.0
C7-C8-C10	114.9
O9-C8-C10	110.7
C8-C10-C11	115.5
C10-C11-C12	112.8